Calculated bond dissociation enthalpies (isolated molecules, 298.15 K, some bonds left out, machine-learned potential, ±0.5 kcal/mol)

**C#CCC(CBr)=NC**

bond	radicals formed	bond dissociation enthalpy (kcal/mol)
C-C	[C]#C + [CH2]C(CBr)=NC	114.0
C-C	C#C[CH2] + CN=[C]CBr	76.9
C-C	C#CC[C]=NC + [CH2]Br	87.4
C-Br	C#CCC([CH2])=NC + [Br] (bromine atom)	59.4
C-N	C#CCC(=[N])CBr + [CH3] (methyl radical)	73.6
C-H	[C]#CCC(CBr)=NC + [H] (hydrogen atom)	133.6
C-H	C#C[CH]C(CBr)=NC + [H] (hydrogen atom)	81.7
C-H	C#CCC([CH]Br)=NC + [H] (hydrogen atom)	89.8
C-H	C#CCC(CBr)=N[CH2] + [H] (hydrogen atom)	86.6

**SCOCCl**

bond	radicals formed	bond dissociation enthalpy (kcal/mol)
C-S	[SH] (sulfanyl radical) + [CH2]OCCl	74.0
C-O	[CH2]S + [O]CCl	80.3
C-O	[O]CS + [CH2]Cl	86.3
C-Cl	[CH2]OCS + [Cl] (chlorine atom)	84.0
S-H	[S]COCCl + [H] (hydrogen atom)	87.2
C-H	S[CH]OCCl + [H] (hydrogen atom)	95.8
C-H	SCO[CH]Cl + [H] (hydrogen atom)	97.1

**N#Cc1ccc(N)cc1**

bond	radicals formed	bond dissociation enthalpy (kcal/mol)
C-C	[C]#N + Nc1cc[c]cc1	136.3
C-N	N#Cc1cc[c]cc1 + [NH2] (amino radical)	106.1
C-H	N#Cc1[c]cc(N)cc1 + [H] (hydrogen atom)	114.3
C-H	N#Cc1c[c]c(N)cc1 + [H] (hydrogen atom)	113.9
N-H	N#Cc1ccc([NH])cc1 + [H] (hydrogen atom)	92.8

**O=C(S)C=CC(O)F**

bond	radicals formed	bond dissociation enthalpy (kcal/mol)
C-S	O=[C]C=CC(O)F + [SH] (sulfanyl radical)	74.5
C-C	O=[C]S + [CH]=CC(O)F	92.6
C-C	[CH]=CC(=O)S + O[CH]F	100.7
C-O	O=C(S)C=C[CH]F + [OH] (hydroxyl radical)	83.7
C-F	O=C(S)C=C[CH]O + [F] (fluorine atom)	89.0
S-H	O=C([S])C=CC(O)F + [H] (hydrogen atom)	88.9
C-H	O=C(S)[C]=CC(O)F + [H] (hydrogen atom)	110.4
C-H	O=C(S)C=[C]C(O)F + [H] (hydrogen atom)	109.3
C-H	O=C(S)C=C[C](O)F + [H] (hydrogen atom)	79.8
O-H	[O]C(F)C=CC(=O)S + [H] (hydrogen atom)	106.3

**C=CCN=C=O**

bond	radicals formed	bond dissociation enthalpy (kcal/mol)
C-C	[CH]=C (vinyl radical) + [CH2]N=C=O	93.1
C-N	[CH2]C=C (allyl radical) + [N]=C=O	75.6
C-H	[CH]=CCN=C=O + [H] (hydrogen atom)	111.5
C-H	C=[C]CN=C=O + [H] (hydrogen atom)	109.0
C-H	C=C[CH]N=C=O + [H] (hydrogen atom)	79.3

**COCC(=O)NCCO**

bond	radicals formed	bond dissociation enthalpy (kcal/mol)
C-O	C[O] (methoxy radical) + [CH2]C(=O)NCCO	83.3
C-C	[CH2]OC + O=[C]NCCO	86.6
C-N	COC[C]=O + [NH]CCO	99.6
C-N	COCC([NH])=O + [CH2]CO	101.9
C-C	[CH2]NC(=O)COC + [CH2]O	82.3
C-O	[CH2]CNC(=O)COC + [OH] (hydroxyl radical)	96.9
C-H	[CH2]OCC(=O)NCCO + [H] (hydrogen atom)	99.6
C-H	CO[CH]C(=O)NCCO + [H] (hydrogen atom)	89.1
N-H	COCC(=O)[N]CCO + [H] (hydrogen atom)	111.5
C-H	COCC(=O)N[CH]CO + [H] (hydrogen atom)	93.7
C-H	COCC(=O)NC[CH]O + [H] (hydrogen atom)	92.8
O-H	COCC(=O)NCC[O] + [H] (hydrogen atom)	106.4